# Calculated proton affinities (isolated molecules, 298.15 K, machine-learned potential, ±0.02 eV)

## Nc1ccc(C=O)o1

ion formed,atom,proton affinity (eV)
Nc1ccc(C=[OH+])o1,O,9.622
[NH3+]c1ccc(C=O)o1,N,8.433

## Nc1ccc(N)o1

ion formed,atom,proton affinity (eV)
Nc1ccc([NH3+])o1,N,9.043

## O=C(O)c1ccc(F)o1

ion formed,atom,proton affinity (eV)
OC(=[OH+])c1ccc(F)o1,O,8.560

## O=C(O)c1ccc(O)o1

ion formed,atom,proton affinity (eV)
OC(=[OH+])c1ccc(O)o1,O,8.853
O=C(O)c1ccc([OH2+])o1,O,6.973

## O=Cc1ccc(C=O)o1

ion formed,atom,proton affinity (eV)
O=Cc1ccc(C=[OH+])o1,O,8.451

## O=Cc1ccc(Cl)o1

ion formed,atom,proton affinity (eV)
[OH+]=Cc1ccc(Cl)o1,O,8.758

## OCc1ccc(S)o1

ion formed,atom,proton affinity (eV)
OCc1ccc([SH2+])o1,S,8.008

## Oc1ccc(S)o1

ion formed,atom,proton affinity (eV)
Oc1ccc([SH2+])o1,S,8.081
[OH2+]c1ccc(S)o1,O,7.186

## C=Cc1oc(N)cc1O

ion formed,atom,proton affinity (eV)
C=Cc1oc([NH3+])cc1O,N,8.764
C=Cc1oc(N)cc1[OH2+],O,7.771

## CCc1cc(N)c(O)o1

ion formed,atom,proton affinity (eV)
CCc1cc([NH3+])c(O)o1,N,9.288
CCc1cc(N)c([OH2+])o1,O,7.623

## CCc1coc(S)c1

ion formed,atom,proton affinity (eV)
CCc1coc([SH2+])c1,S,8.048